Computed conformers (gas phase, atoms numbered as in the SMILES, hydrogens last, machine-learned potential, ±0.1 kcal/mol)

CS(=O)(=O)c1c[nH]c(C(=O)O)n1

| conformer | shape | relative energy (kcal/mol) |
| --- | --- | --- |
| 1 | C1-S2-C5-C6 -119°; N7-C8-C9-O10 1°; C8-C9-O11-H18 1°; hydrogen bond O11-H···N12 2.21 Å | 0.00 |
| 2 | C1-S2-C5-C6 -126°; N7-C8-C9-O10 -1°; C8-C9-O11-H18 180° | 1.36 |
| 3 | C1-S2-C5-C6 -179°; N7-C8-C9-O10 0°; C8-C9-O11-H18 0°; hydrogen bond O11-H···N12 2.21 Å | 2.45 |
| 4 | C1-S2-C5-C6 180°; N7-C8-C9-O10 0°; C8-C9-O11-H18 -180° | 3.13 |

FC(F)(F)CCS

| conformer | shape | relative energy (kcal/mol) |
| --- | --- | --- |
| 1 | F1-C2-C5-C6 -60°; C2-C5-C6-S7 -178°; C5-C6-S7-H12 -67° | 0.00 |
| 2 | F1-C2-C5-C6 180°; C2-C5-C6-S7 179°; C5-C6-S7-H12 -180° | 0.74 |
| 3 | F1-C2-C5-C6 -58°; C2-C5-C6-S7 -82°; C5-C6-S7-H12 67° | 0.82 |
| 4 | F1-C2-C5-C6 65°; C2-C5-C6-S7 -78°; C5-C6-S7-H12 -70° | 2.14 |
| 5 | F1-C2-C5-C6 -55°; C2-C5-C6-S7 -72°; C5-C6-S7-H12 -157° | 2.25 |

N=C(CC(F)(F)F)c1ccncc1

| conformer | shape | relative energy (kcal/mol) |
| --- | --- | --- |
| 1 | N1-C2-C3-C4 110°; C2-C3-C4-F5 -56°; N1-C2-C8-C9 -38° | 0.00 |
| 2 | N1-C2-C3-C4 -80°; C2-C3-C4-F5 -178°; N1-C2-C8-C9 -29° | 0.68 |

C=CCC#CN(C)C

| conformer | shape | relative energy (kcal/mol) |
| --- | --- | --- |
| 1 | C1-C2-C3-C4 0° | 0.00 |
| 2 | C1-C2-C3-C4 0° | 0.09 |
| 3 | C1-C2-C3-C4 -123° | 0.70 |
| 4 | C1-C2-C3-C4 -125° | 0.76 |

CP(C)c1c(O)cccc1Cl

| conformer | shape | relative energy (kcal/mol) |
| --- | --- | --- |
| 1 | C1-P2-C4-C5 126°; C4-C5-O6-H18 0° | 0.00 |
| 2 | C1-P2-C4-C5 -52°; C4-C5-O6-H18 -179° | 4.44 |
| 3 | C1-P2-C4-C5 -128°; C4-C5-O6-H18 180° | 6.69 |

CC(C)[C@H]1CN[C@@H]([N+](=O)[O-])C1

| conformer | shape | relative energy (kcal/mol) |
| --- | --- | --- |
| 1 | C1-C2-C4-C5 57°; N6-C7-N8-O9 176° | 0.00 |
| 2 | C1-C2-C4-C5 170°; N6-C7-N8-O9 -7° | 0.81 |
| 3 | C1-C2-C4-C5 -63°; N6-C7-N8-O9 176° | 0.85 |
| 4 | C1-C2-C4-C5 -177°; N6-C7-N8-O9 -135° | 3.33 |